Electron affinities of radicals (computed, isolated molecules, 298.15 K, ±0.5 kcal/mol)

{"radical": "C=C(C)CC([NH])CC#N", "anion": "C=C(C)CC([NH-])CC#N", "electron_affinity_kcal_per_mol": 37.6}
{"radical": "C=C(C)CC(N)[CH]C#N", "anion": "C=C(C)CC(N)[CH-]C#N", "electron_affinity_kcal_per_mol": 37.5}